Computed geometry (gas phase, Å, at the energy minimum)

20
C6H11BO2
H -0.871 0.270 1.536
C -1.374 -0.137 0.657
B 1.652 0.489 0.241
O 2.441 1.271 -0.562
H 2.518 0.933 -1.454
H -1.830 2.049 -2.037
C -0.475 -1.135 -0.019
C -1.464 1.197 -1.482
H -0.804 0.513 -1.998
H 0.728 -2.918 0.519
H -0.938 -1.681 -0.832
H -2.261 -0.656 1.033
C 1.006 -0.837 -0.244
C -1.817 1.003 -0.212
H 1.389 -1.245 -1.173
H 0.663 -1.621 1.802
H -2.480 1.721 0.259
O 1.463 0.914 1.524
C 0.548 -1.882 0.760
H 1.906 1.751 1.681

Structure: C=CC[C@@H]1C[C@@H]1B(O)O

16
C6H9Br
H -0.762 1.350 0.521
H -2.795 -2.071 -1.216
Br 1.834 -1.176 1.821
C 0.156 0.799 0.356
H 0.483 0.791 2.560
H -0.869 -1.843 0.254
C 0.903 0.483 1.617
C -2.038 -1.323 -1.403
H -0.081 0.386 -1.724
H 1.066 -0.663 -0.899
C -0.978 -1.192 -0.607
H 2.306 1.243 0.100
C 1.441 1.520 0.684
H -2.173 -0.685 -2.267
C 0.098 -0.168 -0.801
H 1.408 2.550 1.004

Structure: C=CC[C@@H]1C[C@@H]1Br

16
C6H9Br
C -0.302 -0.164 1.527
C -0.848 -1.269 -1.673
H -0.224 1.942 2.182
Br -2.051 -0.444 2.241
H 1.221 1.199 -1.248
C 0.348 1.172 1.689
H 0.295 -1.059 1.604
H 1.025 -0.934 -2.528
H 1.757 -0.110 -0.233
H -1.026 1.190 -0.030
C 0.870 0.309 -0.719
H 1.411 1.183 1.886
C -0.125 0.712 0.332
H -1.557 -1.064 -0.882
H -1.142 -1.979 -2.431
C 0.349 -0.684 -1.717

Structure: C=CC[C@@H]1C[C@H]1Br